Computed bonds broken and formed (isolated molecules, 298.15 K, bond dissociation enthalpies in kcal/mol, from a machine-learned potential, ±0.5 kcal/mol)

Nc1nc([N+](=O)[O-])co1 + water, O -> hydroxylamine, NO + O=[N+]([O-])c1cocn1
Broken: N-C in Nc1nc([N+](=O)[O-])co1 118.1, O-H in water, O 118.6
Formed: N-O in hydroxylamine, NO 63.6, C-H in O=[N+]([O-])c1cocn1 120.5
ΔH = 236.7 - 184.1 = 52.6 kcal/mol

Nc1ncco1 + hydrogen fluoride, F -> Fc1ncco1 + ammonia, N
Broken: C-N in Nc1ncco1 115.2, F-H in hydrogen fluoride, F 136.3
Formed: C-F in Fc1ncco1 131.4, N-H in ammonia, N 107.2
ΔH = 251.5 - 238.6 = 12.9 kcal/mol

O=C(O)c1coc(-c2ccccc2)n1 + hydrogen sulfide, S -> O=C(O)S + c1ccc(-c2ncco2)cc1
Broken: C-C in O=C(O)c1coc(-c2ccccc2)n1 111.7, S-H in hydrogen sulfide, S 90.9
Formed: C-S in O=C(O)S 78.1, C-H in c1ccc(-c2ncco2)cc1 118.9
ΔH = 202.6 - 197.0 = 5.6 kcal/mol